Bond strengths, calculated (gas phase, 298.15 K, machine-learned potential, ±2 kJ/mol)

C#CCCCCCC#N

bond	radicals formed	bond dissociation enthalpy (kJ/mol)
C-H	[C]#CCCCCCC#N + [H] (hydrogen atom)	557.3
C-C	[C]#C + [CH2]CCCCC#N	524.6
C-C	C#CCCCC[CH2] + [C]#N	508.5
C-H	C#CCCC[CH]CC#N + [H] (hydrogen atom)	420.1
C-H	C#CCC[CH]CCC#N + [H] (hydrogen atom)	419.2
C-H	C#CC[CH]CCCC#N + [H] (hydrogen atom)	417.7
C-H	C#CCCCC[CH]C#N + [H] (hydrogen atom)	392.5
C-C	C#CCC[CH2] + [CH2]CC#N	380.4
C-C	C#CC[CH2] + [CH2]CCC#N	379.0
C-H	C#C[CH]CCCCC#N + [H] (hydrogen atom)	373.0
C-C	C#CCCC[CH2] + [CH2]C#N	349.5
C-C	C#C[CH2] + [CH2]CCCC#N	328.5

C#CCCCCCC(C)=O

bond	radicals formed	bond dissociation enthalpy (kJ/mol)
C-H	[C]#CCCCCCC(C)=O + [H] (hydrogen atom)	556.7
C-C	[C]#C + [CH2]CCCCC(C)=O	525.1
C-H	C#CC[CH]CCCC(C)=O + [H] (hydrogen atom)	418.9
C-H	C#CCC[CH]CCC(C)=O + [H] (hydrogen atom)	416.8
C-H	C#CCCC[CH]CC(C)=O + [H] (hydrogen atom)	415.7
C-H	C#CCCCCCC([CH2])=O + [H] (hydrogen atom)	405.2
C-H	C#CCCCC[CH]C(C)=O + [H] (hydrogen atom)	381.8
C-C	C#CC[CH2] + [CH2]CCC(C)=O	378.2
C-H	C#C[CH]CCCCC(C)=O + [H] (hydrogen atom)	374.4
C-C	C#CCC[CH2] + [CH2]CC(C)=O	374.4
C-C	C#CCCCCC[C]=O + [CH3] (methyl radical)	353.9
C-C	C#CCCC[CH2] + [CH2]C(C)=O	352.2
C-C	C#CCCCC[CH2] + C[C]=O (acetyl radical)	351.5
C-C	C#C[CH2] + [CH2]CCCC(C)=O	329.3

C#CCCCCCC=C

bond	radicals formed	bond dissociation enthalpy (kJ/mol)
C-H	[C]#CCCCCCC=C + [H] (hydrogen atom)	557.0
C-C	[C]#C + [CH2]CCCCC=C	524.2
C-H	[CH]=CCCCCCC#C + [H] (hydrogen atom)	464.8
C-H	C#CCCCCC[C]=C + [H] (hydrogen atom)	451.4
C-C	C#CCCCC[CH2] + [CH]=C (vinyl radical)	419.5
C-H	C#CC[CH]CCCC=C + [H] (hydrogen atom)	418.9
C-H	C#CCCC[CH]CC=C + [H] (hydrogen atom)	416.2
C-H	C#CCC[CH]CCC=C + [H] (hydrogen atom)	414.0
C-C	C#CC[CH2] + [CH2]CCC=C	377.1
C-C	C#CCC[CH2] + [CH2]CC=C	373.8
C-H	C#C[CH]CCCCC=C + [H] (hydrogen atom)	372.8
C-H	C#CCCCC[CH]C=C + [H] (hydrogen atom)	357.9
C-C	C#C[CH2] + [CH2]CCCC=C	328.8
C-C	C#CCCC[CH2] + [CH2]C=C (allyl radical)	311.7